Computed geometry and vibrations of C[Si](C)(C)[C@H](N)CCCO, C7H19NOSi (isolated molecules, Å, at the energy minimum)

Harmonic vibrations (cm^-1): 34, 48, 88, 115, 132, 150, 154, 160, 187, 194, 205, 242, 266, 293, 306, 337, 380, 441, 472, 611, 676, 680, 697, 705, 756, 766, 796, 816, 858, 860, 862, 877, 927, 946, 984, 1039, 1052, 1115, 1125, 1169, 1193, 1264, 1282, 1288, 1289, 1296, 1322, 1368, 1392, 1397, 1409, 1459, 1460, 1461, 1471, 1472, 1473, 1476, 1480, 1511, 1520, 1643, 2970, 2999, 3012, 3018, 3026, 3026, 3028, 3051, 3068, 3081, 3105, 3107, 3108, 3109, 3112, 3115, 3477, 3520, 3565
Zero-point energy: 7.002 eV
Entropy at 298.15 K (vibrations below 60 cm^-1 counted as 60): 499.5 J/(mol K)
Rotational constants (GHz): 1.859, 0.572, 0.523

29
C[Si](C)(C)[C@H](N)CCCO C7H19NOSi
H -2.4501 -2.5687 -1.6842
H -0.9176 0.5367 -2.7294
H -0.4341 -0.9891 -3.4557
H 1.1017 3.2563 1.3207
H -0.3392 -0.5153 1.3722
H -3.0056 -1.0446 -1.0091
H -1.2270 1.6232 -0.4215
H 1.2188 1.3851 -0.3989
C -0.2301 0.0276 0.4264
C -0.2477 -0.3175 -2.6164
H -0.7608 2.0590 1.9618
H 1.7109 -2.3193 -0.9502
H -2.1767 0.7215 0.5361
N -1.2459 1.1123 0.4542
H 0.7768 0.0464 -2.7051
H 0.4741 -3.3830 -1.6105
C 1.0897 2.5406 2.1538
H 1.6053 0.4992 2.5050
H 1.8741 -0.1577 0.0876
C 0.6738 -2.6369 -0.8398
C -2.2681 -1.8400 -0.8927
H 0.5761 -3.1288 0.1292
C 1.1787 0.6288 0.3937
Si -0.5130 -1.2004 -0.9885
H -2.4555 -2.3368 0.0607
H 1.7029 2.9633 2.9493
O -0.2085 2.4068 2.6854
C 1.7125 1.2286 1.6981
H 2.7846 1.4030 1.5676